Computed vibrations of O[C@@H](Br)Oc1cnc[nH]1, C4H5BrN2O2 (isolated molecules, harmonic):

Vibrational wavenumbers, cm⁻¹: 23, 74, 113, 237, 294, 340, 399, 456, 513, 609, 634, 652, 681, 771, 825, 856, 920, 1008, 1046, 1100, 1134, 1142, 1229, 1260, 1276, 1356, 1390, 1430, 1450, 1515, 1621, 3195, 3265, 3283, 3672, 3778
Zero-point energy: 62.3 kcal/mol
Entropy at 298.15 K (vibrations below 60 cm^-1 counted as 60): 389.7 J/(mol K)
Rotational constants (GHz): 2.608, 0.675, 0.593